Tautomeric equilibria, calculated (gas phase, 298.15 K, from a machine-learned potential, ±0.5 kcal/mol)

| tautomer A | tautomer B | ΔH (A to B) (kcal/mol) | ΔG (A to B) (kcal/mol) | B at equilibrium (%) |
| --- | --- | --- | --- | --- |
| C=CCNC(C#CC)C(=O)O | C=CCNC(C#CC)=C(O)O | 12.7 | 12.4 | <1 |
| C=CCNC(C(=O)O)[N+](=O)[O-] | C=CCNC(C(=O)O)=[N+]([O-])O | 5.6 | 6.9 | <1 |
| C=CCNC(C(=O)O)[N+](=O)[O-] | C=CCNC(=C(O)O)[N+](=O)[O-] | 8.9 | 10.3 | <1 |
| C=CCNC(NC(C)=O)C(=O)O | C=CCNC(NC(=C)O)C(=O)O | 25.7 | 25.7 | <1 |
| C=CCNC(NC(C)=O)C(=O)O | C=CCNC(NC(=C)O)=C(O)O | 51.2 | 50.2 | <1 |
| C=CCNC(NC(C)=O)C(=O)O | C=CCNC(N=C(C)O)C(=O)O | 11.0 | 12.0 | <1 |
| C=CCNC(NC(C)=O)C(=O)O | C=CCNC(NC(C)=O)=C(O)O | 21.8 | 21.2 | <1 |
| C=CNC(C(=O)O)C(=O)OC | CC=NC(C(=O)O)C(=O)OC | -2.6 | -3.3 | >99 |
| C=CNC(C(=O)O)C(=O)OC | C=CNC(C(=O)OC)=C(O)O | 5.7 | 6.2 | <1 |
| C=CNC(C(=O)O)C(=O)OC | CC=NC(C(=O)O)=C(O)OC | 6.6 | 6.6 | <1 |
| C=CNC(C(=O)O)C(=O)OC | C=CNC(C(=O)O)=C(O)OC | 9.3 | 9.5 | <1 |
| C=CNC(C(=O)O)c1ccc(C(F)(F)F)cc1 | CC=NC(C(=O)O)c1ccc(C(F)(F)F)cc1 | -3.4 | -3.8 | >99 |
| C=CNC(C(=O)O)c1ccc(C(F)(F)F)cc1 | C=CNC(=C(O)O)c1ccc(C(F)(F)F)cc1 | 18.3 | 18.5 | <1 |
| C=CNC(C(=O)O)c1ccc(C(F)(F)F)cc1 | CC=NC(=C(O)O)c1ccc(C(F)(F)F)cc1 | 10.5 | 10.2 | <1 |
| C=CNC(O)C(=O)O | CC=NC(=O)C(O)O | 4.4 | 3.1 | <1 |
| C=CNC(O)C(=O)O | C=CNC(=O)C(O)O | -2.5 | -3.1 | >99 |
| C=CNC(O)C(=O)O | C=CNC(O)=C(O)O | 25.0 | 24.4 | <1 |
| C=CNC(O)C(=O)O | C=CN=C(O)C(O)O | 10.7 | 10.3 | <1 |